Calculated bond dissociation enthalpies (isolated molecules, 298.15 K, some bonds left out, ±2 kJ/mol)

**COc1cccc(C=CCCN)c1**

bond,radicals formed,bond dissociation enthalpy (kJ/mol)
C-O,[CH3] + NCCC=Cc1cccc([O])c1,271.9
C-O,C[O] + NCCC=Cc1c[c]ccc1,425.6
C-C,COc1c[c]ccc1 + [CH]=CCCN,488.0
C-C,[CH]=Cc1cccc(OC)c1 + [CH2]CN,425.4
C-C,[CH2]C=Cc1cccc(OC)c1 + [CH2]N,266.9
C-N,[CH2]CC=Cc1cccc(OC)c1 + [NH2],361.6
C-H,[CH2]Oc1cccc(C=CCCN)c1 + [H],407.8
C-H,COc1[c]ccc(C=CCCN)c1 + [H],472.8
C-H,COc1c[c]cc(C=CCCN)c1 + [H],470.2
C-H,COc1cc[c]c(C=CCCN)c1 + [H],472.9
C-H,COc1cccc([C]=CCCN)c1 + [H],434.8
C-H,COc1cccc(C=[C]CCN)c1 + [H],450.3
C-H,COc1cccc(C=C[CH]CN)c1 + [H],341.4
C-H,COc1cccc(C=CC[CH]N)c1 + [H],383.2
N-H,COc1cccc(C=CCC[NH])c1 + [H],419.4
C-H,COc1[c]c(C=CCCN)ccc1 + [H],468.3

**NC1CCN(Br)C1**

bond,radicals formed,bond dissociation enthalpy (kJ/mol)
C-N,[NH2] + BrN1C[CH]CC1,355.6
Br-N,NC1CC[N]C1 + [Br],189.4
N-H,[NH]C1CCN(Br)C1 + [H],421.1
C-H,N[C]1CCN(Br)C1 + [H],382.0
C-H,NC1[CH]CN(Br)C1 + [H],413.6